Computed vibrations of O=C(Nc1nnno1)[C@@H]1CC[C@@H]2S[C@@H]3NCC[C@H]3C[C@@H]2C1, C13H19N5O2S (isolated molecules, harmonic)

Harmonic vibrations (cm^-1): 28, 36, 53, 71, 82, 88, 100, 149, 158, 197, 208, 242, 266, 305, 307, 315, 323, 357, 364, 414, 432, 459, 468, 531, 566, 594, 604, 659, 669, 680, 690, 717, 732, 767, 770, 800, 809, 838, 872, 888, 905, 919, 929, 937, 959, 962, 991, 1000, 1015, 1040, 1045, 1055, 1084, 1092, 1105, 1113, 1116, 1129, 1142, 1153, 1167, 1192, 1204, 1215, 1237, 1243, 1257, 1278, 1295, 1303, 1306, 1311, 1323, 1327, 1334, 1339, 1355, 1359, 1372, 1380, 1390, 1395, 1416, 1431, 1450, 1464, 1482, 1489, 1490, 1498, 1500, 1522, 1537, 1630, 1789, 2987, 2989, 3012, 3025, 3029, 3037, 3042, 3047, 3048, 3063, 3065, 3066, 3085, 3100, 3101, 3109, 3120, 3494, 3598
Zero-point energy: 208.1 kcal/mol
Entropy at 298.15 K (vibrations below 60 cm^-1 counted as 60): 575.9 J/(mol K)
Rotational constants (GHz): 0.822, 0.126, 0.122